# Calculated isomers (gas phase, 298.15 K, ±0.011 eV)

## C13H26N2O

isomer: relative enthalpy (eV)
- CC[C@@]12CCCCO[C@H]1CCN[C@@H]2N(C)C: 0.100
- CC[C@@]12CCCCO[C@@H]1CCN[C@@H]2N(C)C: 0.074
- CC[C@@]12CCCCO[C@@H]1CCN[C@H]2N(C)C: 0.053
- CC[C@@]12CCCCO[C@H]1CCN[C@H]2N(C)C: 0.000

## C13H21N3

- N[C@@H]1CCCCCC[C@H]1Cc1ncccn1: 0.032
- N[C@@H]1CCCCCC[C@@H]1Cc1ncccn1: 0.000